# Electron affinities of radicals, calculated (gas phase, 298.15 K, from a machine-learned potential, ±3 kJ/mol)

radical,anion,electron affinity (kJ/mol)
CC(C)c1ccc2ccc(C([O])=O)cc2n1,CC(C)c1ccc2ccc(C(=O)[O-])cc2n1,358